## Computed proton affinities (isolated molecules, 298.15 K, machine-learned potential, ±2 kJ/mol)

### OB(O)C#CCCF

ion formed	atom	proton affinity (kJ/mol)
OB([OH2+])C#CCCF	O	766

### OB(O)CC#Cc1ccccc1

ion formed	atom	proton affinity (kJ/mol)
OB([OH2+])CC#Cc1ccccc1	O	781